Proton affinities (calculated, gas phase, 298.15 K, machine-learned potential, ±2 kJ/mol)

C=CC=C(C(=O)Cl)C1CO1

ion formed                atom  proton affinity (kJ/mol)
C=CC=C(C(=[OH+])Cl)C1CO1  O     842
C=CC=C(C(=O)Cl)C1C[OH+]1  O     822

CN(CC=O)C(=O)CC(N)=O

ion formed                atom  proton affinity (kJ/mol)
CN(CC=O)C(=[OH+])CC(N)=O  O     939

CC#CC(N)Cc1ccncc1

ion formed              atom  proton affinity (kJ/mol)
CC#CC(N)Cc1cc[nH+]cc1   N     968
CC#CC([NH3+])Cc1ccncc1  N     921

C#CC1CCC(=O)C(O)C1

ion formed               atom  proton affinity (kJ/mol)
C#CC1CCC(=O)C([OH2+])C1  O     805

CP(C)c1ccncc1

ion formed         atom  proton affinity (kJ/mol)
CP(C)c1cc[nH+]cc1  N     956
C[PH+](C)c1ccncc1  P     934

CSCCc1cccc(C)c1

ion formed           atom  proton affinity (kJ/mol)
C[SH+]CCc1cccc(C)c1  S     872